Enthalpies of homolysis (computed, gas phase, 298.15 K, some bonds left out, from a machine-learned potential, ±0.5 kcal/mol):

**CC(=O)C1CCC([N+](=O)[O-])C1**

| bond | radicals formed | enthalpy of homolysis (kcal/mol) |
| --- | --- | --- |
| C-H | CC(=O)C1[CH]C([N+](=O)[O-])CC1 + [H] | 98.7 |
| C-H | CC(=O)C1C[CH]C([N+](=O)[O-])C1 + [H] | 97.7 |
| C-H | CC(=O)C1[CH]CC([N+](=O)[O-])C1 + [H] | 97.5 |
| C-H | [CH2]C(=O)C1CCC([N+](=O)[O-])C1 + [H] | 96.1 |
| C-H | CC(=O)C1CC[C]([N+](=O)[O-])C1 + [H] | 93.2 |
| C-H | CC(=O)[C]1CCC([N+](=O)[O-])C1 + [H] | 88.4 |
| C-C | [CH3] + O=[C]C1CCC([N+](=O)[O-])C1 | 85.3 |
| C-C | C[C]=O + O=[N+]([O-])C1C[CH]CC1 | 81.5 |
| C-N | CC(=O)C1C[CH]CC1 + O=[N+][O-] | 61.4 |

**O=[N+]([O-])c1ccc(-c2ccc(CCl)[nH]2)cc1**

| bond | radicals formed | enthalpy of homolysis (kcal/mol) |
| --- | --- | --- |
| C-C | O=[N+]([O-])c1cc[c]cc1 + ClCc1cc[c][nH]1 | 127.6 |
| C-H | O=[N+]([O-])c1ccc(-c2c[c]c(CCl)[nH]2)cc1 + [H] | 119.9 |
| C-H | O=[N+]([O-])c1ccc(-c2[c]cc(CCl)[nH]2)cc1 + [H] | 119.3 |
| C-H | O=[N+]([O-])c1[c]cc(-c2ccc(CCl)[nH]2)cc1 + [H] | 115.6 |
| C-H | O=[N+]([O-])c1c[c]c(-c2ccc(CCl)[nH]2)cc1 + [H] | 112.4 |
| C-C | O=[N+]([O-])c1ccc(-c2cc[c][nH]2)cc1 + [CH2]Cl | 109.2 |
| N-H | O=[N+]([O-])c1ccc(C2=CC=C(CCl)[N]2)cc1 + [H] | 87.9 |
| C-H | O=[N+]([O-])c1ccc(-c2ccc([CH]Cl)[nH]2)cc1 + [H] | 82.6 |
| C-Cl | [CH2]c1ccc(-c2ccc([N+](=O)[O-])cc2)[nH]1 + [Cl] | 67.5 |

**CC=NCCl**

| bond | radicals formed | enthalpy of homolysis (kcal/mol) |
| --- | --- | --- |
| C-H | C[C]=NCCl + [H] | 97.7 |
| C-C | [CH3] + [CH]=NCCl | 92.7 |
| C-H | [CH2]C=NCCl + [H] | 88.5 |
| C-H | CC=N[CH]Cl + [H] | 85.5 |
| C-N | CC=[N] + [CH2]Cl | 72.6 |
| C-Cl | [CH2]N=CC + [Cl] | 71.9 |

**CCS(=O)(=O)C1(OC)Cc2nsc(C(=O)NC(F)F)c21**

| bond | radicals formed | enthalpy of homolysis (kcal/mol) |
| --- | --- | --- |
| C-F | CCS(=O)(=O)C1(OC)Cc2nsc(C(=O)N[CH]F)c21 + [F] | 117.9 |
| N-H | CCS(=O)(=O)C1(OC)Cc2nsc(C(=O)[N]C(F)F)c21 + [H] | 116.8 |
| C-C | CCS(=O)(=O)C1(OC)Cc2ns[c]c21 + O=[C]NC(F)F | 107.8 |
| C-N | CCS(=O)(=O)C1(OC)Cc2nsc(C([NH])=O)c21 + F[CH]F | 104.8 |
| C-H | CCS(=O)(=O)C1(OC)Cc2nsc(C(=O)N[C](F)F)c21 + [H] | 103.0 |
| C-N | CCS(=O)(=O)C1(OC)Cc2nsc([C]=O)c21 + [NH]C(F)F | 102.8 |
| C-H | [CH2]CS(=O)(=O)C1(OC)Cc2nsc(C(=O)NC(F)F)c21 + [H] | 101.7 |
| C-H | C[CH]S(=O)(=O)C1(OC)Cc2nsc(C(=O)NC(F)F)c21 + [H] | 98.8 |
| C-H | [CH2]OC1(S(=O)(=O)CC)Cc2nsc(C(=O)NC(F)F)c21 + [H] | 97.0 |
| C-C | [CH3] + [CH2]S(=O)(=O)C1(OC)Cc2nsc(C(=O)NC(F)F)c21 | 93.0 |
| C-H | CCS(=O)(=O)C1(OC)[CH]c2nsc(C(=O)NC(F)F)c21 + [H] | 92.8 |
| C-O | CCS(=O)(=O)[C]1Cc2nsc(C(=O)NC(F)F)c21 + C[O] | 78.5 |
| C-S | [CH2]C + COC1([S](=O)=O)Cc2nsc(C(=O)NC(F)F)c21 | 69.8 |
| C-S | CC[S](=O)=O + CO[C]1Cc2nsc(C(=O)NC(F)F)c21 | 55.8 |

**CCNC(=O)C(CN)CC(F)(F)F**

| bond | radicals formed | enthalpy of homolysis (kcal/mol) |
| --- | --- | --- |
| C-F | CCNC(=O)C(CN)C[C](F)F + [F] | 127.8 |
| N-H | CC[N]C(=O)C(CN)CC(F)(F)F + [H] | 109.4 |
| C-H | CCNC(=O)C([CH]C(F)(F)F)CN + [H] | 102.4 |
| C-H | [CH2]CNC(=O)C(CN)CC(F)(F)F + [H] | 102.4 |
| C-C | [CH2]C(CN)C(=O)NCC + F[C](F)F | 101.4 |
| N-H | CCNC(=O)C(C[NH])CC(F)(F)F + [H] | 100.5 |
| C-N | CC[NH] + NCC([C]=O)CC(F)(F)F | 99.4 |
| C-N | [CH2]C + [NH]C(=O)C(CN)CC(F)(F)F | 98.1 |
| C-H | CCNC(=O)C([CH]N)CC(F)(F)F + [H] | 92.7 |
| C-H | CCNC(=O)[C](CN)CC(F)(F)F + [H] | 92.5 |
| C-H | C[CH]NC(=O)C(CN)CC(F)(F)F + [H] | 92.5 |
| C-C | CCN[C]=O + NC[CH]CC(F)(F)F | 89.0 |
| C-N | [CH2]C(CC(F)(F)F)C(=O)NCC + [NH2] | 88.3 |
| C-C | CCNC(=O)[CH]CN + [CH2]C(F)(F)F | 88.1 |
| C-C | [CH3] + [CH2]NC(=O)C(CN)CC(F)(F)F | 83.0 |
| C-C | CCNC(=O)[CH]CC(F)(F)F + [CH2]N | 78.8 |

**COc1ncsc1C**

| bond | radicals formed | enthalpy of homolysis (kcal/mol) |
| --- | --- | --- |
| C-H | COc1n[c]sc1C + [H] | 111.7 |
| C-C | COc1[c]scn1 + [CH3] | 110.5 |
| C-O | C[O] + Cc1[c]ncs1 | 104.7 |
| C-H | [CH2]Oc1ncsc1C + [H] | 98.0 |
| C-H | [CH2]c1scnc1OC + [H] | 85.5 |
| C-O | [CH3] + Cc1scnc1[O] | 59.2 |

**CSC=CO**

| bond | radicals formed | enthalpy of homolysis (kcal/mol) |
| --- | --- | --- |
| C-H | CSC=[C]O + [H] | 112.9 |
| C-O | [CH]=CSC + [OH] | 112.5 |
| C-H | CS[C]=CO + [H] | 105.5 |
| C-H | [CH2]SC=CO + [H] | 95.0 |
| C-S | C[S] + [CH]=CO | 89.0 |
| O-H | CSC=C[O] + [H] | 78.6 |
| C-S | [CH3] + OC=C[S] | 59.8 |

**NC(=O)c1nnc(C(N)S(N)(=O)=O)o1**

| bond | radicals formed | enthalpy of homolysis (kcal/mol) |
| --- | --- | --- |
| N-H | [NH]C(=O)c1nnc(C(N)S(N)(=O)=O)o1 + [H] | 116.6 |
| C-C | N[C]=O + NC(c1nn[c]o1)S(N)(=O)=O | 108.5 |
| N-H | [NH]S(=O)(=O)C(N)c1nnc(C(N)=O)o1 + [H] | 108.2 |
| C-N | [NH2] + NC(c1nnc([C]=O)o1)S(N)(=O)=O | 104.8 |
| C-C | NC(=O)c1nn[c]o1 + N[CH]S(N)(=O)=O | 103.4 |
| N-H | [NH]C(c1nnc(C(N)=O)o1)S(N)(=O)=O + [H] | 102.7 |
| C-H | N[C](c1nnc(C(N)=O)o1)S(N)(=O)=O + [H] | 81.2 |
| C-N | NC(=O)c1nnc([CH]S(N)(=O)=O)o1 + [NH2] | 79.8 |
| C-S | N[CH]c1nnc(C(N)=O)o1 + N[S](=O)=O | 51.6 |